Bond strengths of SC1CC(Cl)CO1 (calculated, gas phase, 298.15 K, ±0.4 kcal/mol)

bond: radicals formed, bond dissociation enthalpy (kcal/mol)
- C-H: SC1[CH]C(Cl)CO1 + [H], 97.0
- C-H: SC1C[C](Cl)CO1 + [H], 96.6
- C-H: S[C]1CC(Cl)CO1 + [H], 92.7
- C-H: SC1CC(Cl)[CH]O1 + [H], 92.1
- S-H: [S]C1CC(Cl)CO1 + [H], 88.1
- C-Cl: SC1C[CH]CO1 + [Cl], 82.2
- C-S: [SH] + ClC1C[CH]OC1, 71.2